## Enthalpies of isomers, computed (gas phase, 298.15 K)

### C12H14N8O2 (±1.3 kJ/mol)

isomer: enthalpy above the lowest of these (kJ/mol)
O/N=C\c1nnn(C[C@H](O)NCc2ccc3nc[nH]c3c2)n1: 0.0
O/N=C/c1nnn(C[C@H](O)NCc2ccc3nc[nH]c3c2)n1: 7.8

### C14H18O (±1 kJ/mol)

c1ccc(O[C@H]2CC[C@H](C3CC3)C2)cc1: 0.0
c1ccc(O[C@H]2CC[C@@H](C3CC3)C2)cc1: 0.4

### C11H16O2S2 (±1 kJ/mol)

CS(=O)(=O)[C@H]1CS[C@@H](C#CC2CCC2)C1: 2.8
CS(=O)(=O)[C@H]1CS[C@H](C#CC2CCC2)C1: 0.0

### C7H9Br (±0.8 kJ/mol)

C=CC/C=C\C(=C)Br: 11.3
C=CC/C=C/C(=C)Br: 0.0

### C11H13ClN2O (±1 kJ/mol)

CN(C)CC(=O)/N=C/c1ccc(Cl)cc1: 0.0
CN(C)CC(=O)/N=C\c1ccc(Cl)cc1: 12.0

### C13H8FN3O (±3 kJ/mol)

C#Cc1c(N)ncc(C(=O)c2ccccn2)c1F: 116.5
Fc1cccc(Oc2cnc3ncccc3n2)c1: 0.0